## Calculated tautomeric equilibria (isolated molecules, 298.15 K, ±0.014 to 0.03 eV)

tautomer A: tautomer B, ΔH (A to B) (eV), ΔG (A to B) (eV)
CC(C)CC(=O)OCN(C)C: CC(C)C=C(O)OCN(C)C, 1.140, 1.115
CC(=O)Nc1cncs1: C=C(O)Nc1cncs1, 1.110, 1.109
CC(=O)Nc1cncs1: CC(O)=Nc1cncs1, 0.420, 0.445
COc1cc(C(C)=O)[nH]n1: C=C(O)c1cc(OC)[nH]n1, 0.567, 0.595
COc1cc(C(C)=O)[nH]n1: C=C(O)C1C=C(OC)N=N1, 1.865, 1.888
COc1cc(C(C)=O)[nH]n1: COC1=CC(C(C)=O)N=N1, 1.345, 1.344
COc1cc(C(C)=O)[nH]n1: C=C(O)c1cc(OC)n[nH]1, 0.564, 0.583
CC(=O)OCOC(=O)c1cccc(C(C)(C)C)c1: C=C(O)OCOC(=O)c1cccc(C(C)(C)C)c1, 1.078, 1.134
NC(=O)CNS(=O)(=O)c1cccc(Br)c1: NC(O)=CNS(=O)(=O)c1cccc(Br)c1, 1.121, 1.117
NC(=O)CNS(=O)(=O)c1cccc(Br)c1: N=C(O)CNS(=O)(=O)c1cccc(Br)c1, 0.551, 0.559
CC(=O)Nc1cccc(O)c1: CC(O)=NC1=CC=CC(=O)C1, 1.158, 1.148
CC(=O)Nc1cccc(O)c1: C=C(O)NC1=CC=CC(=O)C1, 1.724, 1.717
CC(=O)Nc1cccc(O)c1: CC(O)=Nc1cccc(O)c1, 0.475, 0.501
CC(=O)Nc1cccc(O)c1: CC(=O)N=C1C=CCC(=O)C1, 1.081, 1.055
CSCC(C)(C)C(C)=O: C=C(O)C(C)(C)CSC, 0.488, 0.516
O=C1CCCN1O: OC1=CCCN1O, 0.961, 0.967